Acidities of C=C(C)c1n[nH]c(N)n1, computed (gas phase, 298.15 K, from a machine-learned potential, ±2 kJ/mol)

| ion formed | atom | deprotonation enthalpy (kJ/mol) |
| --- | --- | --- |
| C=C(C)c1n[n-]c(N)n1 | N | 1433 |